Calculated geometry (isolated molecules, Å, at the energy minimum)

24
C8H15N
H -1.4147 0.5656 -2.7699
H 0.5144 -0.8325 2.8002
H 2.6624 -1.1114 -0.7321
C -1.8185 0.2377 0.7443
H 1.8411 0.6156 1.1263
C 0.2495 -0.6890 1.7519
H 1.0390 -1.7391 -0.6238
H 0.0637 1.7037 -0.3022
C -0.0918 0.8996 -1.0091
C 1.1686 0.2324 -1.4884
H -2.4174 1.1499 0.7686
H 1.9525 0.9801 -1.6258
H -2.4840 -0.5997 0.9933
C -1.3781 0.9875 -1.7753
C -1.2390 0.0193 -0.6278
H 2.3294 -1.0185 1.5160
H -1.9898 1.8666 -1.6300
H -1.1380 -1.0158 -0.9279
H -1.1426 0.4950 2.6393
C 1.6353 -0.8326 -0.4881
H 1.0089 -0.2353 -2.4631
N -0.7370 0.3952 1.7202
H -0.1816 -1.6407 1.4091
C 1.5679 -0.4338 0.9942

Structure: C1CC[C@H]2C[C@@H]2CNC1